Calculated isomers (gas phase, 298.15 K, ±0.009 eV)

C7H14O2

isomer: relative enthalpy (eV)
CC/C=C/OCCOC: 0.000
CC/C=C\OCCOC: 0.038

C11H13NO2

N#CCC[C@H](O)[C@@H](O)c1ccccc1: 0.000
N#CCC[C@H](O)[C@H](O)c1ccccc1: 0.033